Conformers (computed, isolated molecules, atoms numbered as in the SMILES, hydrogens last, ±0.1 kcal/mol)

FC(F)(F)Oc1cc[nH]c1CNc1nnns1:

conformer  shape                                                                                                                               relative energy (kcal/mol)
1          F1-C2-O5-C6 178°; C2-O5-C6-C7 -93°; N9-C10-C11-N12 78°; C10-C11-N12-C13 -72°; C11-N12-C13-N14 -7°; hydrogen bond N9-H···N14 2.25 Å  0.00
2          F1-C2-O5-C6 59°; C2-O5-C6-C7 -85°; N9-C10-C11-N12 -75°; C10-C11-N12-C13 73°; C11-N12-C13-N14 5°; hydrogen bond N9-H···N14 2.24 Å    1.06

FC(F)(F)Oc1ccc(C(F)(F)F)c(CNc2ncns2)c1:

conformer  shape                                                                                               relative energy (kcal/mol)
1          F1-C2-O5-C6 -61°; C2-O5-C6-C7 180°; C8-C9-C10-F11 -114°; C9-C14-C15-N16 87°; C14-C15-N16-C17 75°    0.00
2          F1-C2-O5-C6 -177°; C2-O5-C6-C7 -91°; C8-C9-C10-F11 127°; C9-C14-C15-N16 87°; C14-C15-N16-C17 76°    0.24
3          F1-C2-O5-C6 62°; C2-O5-C6-C7 97°; C8-C9-C10-F11 6°; C9-C14-C15-N16 88°; C14-C15-N16-C17 79°         0.43
4          F1-C2-O5-C6 60°; C2-O5-C6-C7 3°; C8-C9-C10-F11 -22°; C9-C14-C15-N16 64°; C14-C15-N16-C17 67°        1.54
5          F1-C2-O5-C6 179°; C2-O5-C6-C7 -178°; C8-C9-C10-F11 128°; C9-C14-C15-N16 -166°; C14-C15-N16-C17 73°  1.69

FC(F)(F)Oc1ccc(C(F)(F)F)cn1:

conformer  shape                                                    relative energy (kcal/mol)
1          F1-C2-O5-C6 59°; C2-O5-C6-C7 -176°; C8-C9-C10-F11 -169°  0.00
2          F1-C2-O5-C6 -180°; C2-O5-C6-C7 -1°; C8-C9-C10-F11 144°   1.83

18
FC(F)(F)Oc1ccc(C(F)(F)F)cn1 conformer 1, 0.00 kcal/mol
F -1.588 -3.167 0.486
C -1.292 -3.011 -0.794
F -2.165 -3.698 -1.511
F -0.087 -3.508 -1.017
O -1.408 -1.713 -1.200
C -0.657 -0.735 -0.598
C -0.927 0.562 -1.037
C -0.203 1.581 -0.460
C 0.745 1.264 0.516
C 1.515 2.360 1.184
F 2.533 1.892 1.907
F 0.734 3.073 2.007
F 2.016 3.221 0.289
C 0.929 -0.060 0.863
N 0.232 -1.061 0.308
H -1.674 0.735 -1.795
H -0.361 2.608 -0.756
H 1.659 -0.343 1.608

18
FC(F)(F)Oc1ccc(C(F)(F)F)cn1 conformer 2, 1.83 kcal/mol
F -3.976 -2.198 0.253
C -2.823 -1.703 0.644
F -2.063 -2.701 1.094
F -3.042 -0.876 1.667
O -2.274 -1.075 -0.419
C -1.046 -0.457 -0.315
C -0.290 -0.413 0.854
C 0.927 0.243 0.792
C 1.329 0.815 -0.407
C 2.621 1.564 -0.516
F 3.199 1.379 -1.706
F 2.440 2.884 -0.372
F 3.492 1.183 0.422
C 0.488 0.708 -1.506
N -0.685 0.080 -1.463
H -0.622 -0.869 1.771
H 1.558 0.301 1.667
H 0.767 1.135 -2.460

FC(F)(F)Oc1ccc(/C=C/Cc2ccccc2)cc1:

conformer  shape                                                                                              relative energy (kcal/mol)
1          F1-C2-O5-C6 55°; C2-O5-C6-C7 -170°; C8-C9-C10-C11 12°; C10-C11-C12-C13 0°; C11-C12-C13-C14 88°     0.00
2          F1-C2-O5-C6 62°; C2-O5-C6-C7 -3°; C8-C9-C10-C11 -169°; C10-C11-C12-C13 121°; C11-C12-C13-C14 121°  0.08
3          F1-C2-O5-C6 -178°; C2-O5-C6-C7 -4°; C8-C9-C10-C11 17°; C10-C11-C12-C13 1°; C11-C12-C13-C14 92°     0.09
4          F1-C2-O5-C6 -62°; C2-O5-C6-C7 4°; C8-C9-C10-C11 13°; C10-C11-C12-C13 118°; C11-C12-C13-C14 -65°    0.19
5          F1-C2-O5-C6 60°; C2-O5-C6-C7 1°; C8-C9-C10-C11 8°; C10-C11-C12-C13 -118°; C11-C12-C13-C14 76°      0.32

FC(F)(F)Oc1ccc(C[C@@H]2CC[C@H]3CCCCO[C@@H]3C2)cc1:

conformer  shape                                                                                                                                              relative energy (kcal/mol)
1          F1-C2-O5-C6 59°; C2-O5-C6-C7 88°; C8-C9-C10-C11 72°; C9-C10-C11-C12 -176°; C10 on C11 equatorial; C15 on C14 equatorial; O19 on C20 equatorial     0.00
2          F1-C2-O5-C6 -61°; C2-O5-C6-C7 89°; C8-C9-C10-C11 -106°; C9-C10-C11-C12 -177°; C10 on C11 equatorial; C15 on C14 equatorial; O19 on C20 equatorial  0.00
3          F1-C2-O5-C6 179°; C2-O5-C6-C7 91°; C8-C9-C10-C11 88°; C9-C10-C11-C12 61°; C10 on C11 equatorial; C15 on C14 equatorial; O19 on C20 equatorial      0.30
4          F1-C2-O5-C6 60°; C2-O5-C6-C7 -177°; C8-C9-C10-C11 -70°; C9-C10-C11-C12 -63°; C10 on C11 equatorial; C15 on C14 equatorial; O19 on C20 equatorial   0.43
5          F1-C2-O5-C6 61°; C2-O5-C6-C7 178°; C8-C9-C10-C11 77°; C9-C10-C11-C12 -172°; C10 on C11 equatorial; C15 on C14 equatorial; O19 on C20 equatorial    0.53

FC(F)(F)Oc1ccc(C[C@@H]2CC[C@H]3CCCCO[C@H]3C2)cc1:

conformer  shape                                                                                                                                         relative energy (kcal/mol)
1          F1-C2-O5-C6 -180°; C2-O5-C6-C7 90°; C8-C9-C10-C11 101°; C9-C10-C11-C12 -63°; C10 on C11 equatorial; C15 on C14 equatorial; O19 on C20 axial   0.00
2          F1-C2-O5-C6 -60°; C2-O5-C6-C7 -89°; C8-C9-C10-C11 76°; C9-C10-C11-C12 -174°; C10 on C11 equatorial; C15 on C14 equatorial; O19 on C20 axial   0.17
3          F1-C2-O5-C6 -170°; C2-O5-C6-C7 160°; C8-C9-C10-C11 -72°; C9-C10-C11-C12 -60°; C10 on C11 equatorial; C15 on C14 equatorial; O19 on C20 axial  0.62
4          F1-C2-O5-C6 61°; C2-O5-C6-C7 180°; C8-C9-C10-C11 70°; C9-C10-C11-C12 -175°; C10 on C11 equatorial; C15 on C14 equatorial; O19 on C20 axial    0.74
5          F1-C2-O5-C6 68°; C2-O5-C6-C7 166°; C8-C9-C10-C11 -109°; C9-C10-C11-C12 -177°; C10 on C11 equatorial; C15 on C14 equatorial; O19 on C20 axial  0.82